# Conformers of CSCC(=O)/C=C\C[N+](=O)[O-], calculated (isolated molecules, atoms numbered as in the SMILES, hydrogens last, ±0.4 kJ/mol)

{"conformer": "1", "shape": "C1-S2-C3-C4 68°; S2-C3-C4-O5 -103°; C3-C4-C6-C7 177°; C6-C7-C8-N9 -176°; C7-C8-N9-O10 29°", "relative_energy_kj_per_mol": 0.00}
{"conformer": "2", "shape": "C1-S2-C3-C4 -67°; S2-C3-C4-O5 101°; C3-C4-C6-C7 -172°; C6-C7-C8-N9 169°; C7-C8-N9-O10 30°", "relative_energy_kj_per_mol": 0.05}